**Computed enthalpies of isomers (gas phase, 298.15 K)**

C13H14O2 (±0.2 kcal/mol):

isomer	ΔH relative to the lowest isomer listed (kcal/mol)
C=CC/C=C/c1cccc(C(=O)OC)c1	0.0
C=CC/C=C\c1cccc(C(=O)OC)c1	1.1

C16H19NO3S (±0.9 kcal/mol):

isomer	ΔH relative to the lowest isomer listed (kcal/mol)
CC(=O)N(COC1CCC1)[C@H](O)c1scc2ccccc12	0.0
O=C(Cc1ccccc1/C=N\O)[C@H]1CC[C@@H]2CSC[C@H]2O1	20.0
O=Cc1c(/N=C/[C@]2(CCO)CCCS2)ccc2c1CCO2	0.4

C18H30N2O3 (±0.3 kcal/mol):

isomer	ΔH relative to the lowest isomer listed (kcal/mol)
C=CO[C@H]1C[C@H](C(=O)OC)[C@H](C(C)(C)C)[C@H]2CCN(C=C)[C@@]12N	4.3
C=CO[C@H]1C[C@H](C(=O)OC)[C@@H](C(C)(C)C)[C@H]2CCN(C=C)[C@@]12N	0.4
C=CO[C@H]1C[C@@H](C(=O)OC)[C@H](C(C)(C)C)[C@H]2CCN(C=C)[C@@]12N	2.9
C=CO[C@H]1C[C@@H](C(=O)OC)[C@H](C(C)(C)C)[C@@H]2CCN(C=C)[C@@]21N	0.0

C13H12N6O (±0.3 kcal/mol):

isomer	ΔH relative to the lowest isomer listed (kcal/mol)
N#C[C@H](CCc1cnncn1)c1cc(/C=N/O)ccn1	0.0
N#C[C@H](CCc1cnncn1)c1cc(/C=N\O)ccn1	2.1